Calculated conformers (isolated molecules, atoms numbered as in the SMILES, hydrogens last, ±0.4 kJ/mol)

CS(=O)(=O)C[C@@](N)(C#N)c1ccc(N)cc1

| conformer | shape | relative energy (kJ/mol) |
| --- | --- | --- |
| 1 | C1-S2-C5-C6 -86°; S2-C5-C6-N7 -65°; C5-C6-N7-H22 61°; C5-C6-C10-C11 -99°; C12-C13-N14-H26 -158°; hydrogen bond N7-H···O4 2.09 Å | 0.00 |
| 2 | C1-S2-C5-C6 83°; S2-C5-C6-N7 70°; C5-C6-N7-H22 -58°; C5-C6-C10-C11 105°; C12-C13-N14-H26 25°; hydrogen bond N7-H···O4 2.11 Å | 7.67 |
| 3 | C1-S2-C5-C6 92°; S2-C5-C6-N7 -47°; C5-C6-N7-H22 75°; C5-C6-C10-C11 79°; C12-C13-N14-H26 158°; hydrogen bond N7-H···O4 2.25 Å | 10.06 |
| 4 | C1-S2-C5-C6 -82°; S2-C5-C6-N7 174°; C5-C6-N7-H22 64°; C5-C6-C10-C11 74°; C12-C13-N14-H26 158° | 11.23 |

C[C@@H]([C@@H]1CCNC1)[C@@]1([Si](C)(C)C)CCSC1

| conformer | shape | relative energy (kJ/mol) |
| --- | --- | --- |
| 1 | C1-C2-C3-C4 -52°; C1-C2-C8-Si9 -79°; C2-C8-Si9-C10 165° | 0.00 |
| 2 | C1-C2-C3-C4 33°; C1-C2-C8-Si9 -78°; C2-C8-Si9-C10 -74° | 3.57 |
| 3 | C1-C2-C3-C4 45°; C1-C2-C8-Si9 170°; C2-C8-Si9-C10 -28° | 6.18 |
| 4 | C1-C2-C3-C4 59°; C1-C2-C8-Si9 -180°; C2-C8-Si9-C10 -157° | 9.28 |
| 5 | C1-C2-C3-C4 53°; C1-C2-C8-Si9 -174°; C2-C8-Si9-C10 -46° | 10.90 |

C[C@@H]([C@@H]1CCNC1)[C@]1([Si](C)(C)C)CCSC1

| conformer | shape | relative energy (kJ/mol) |
| --- | --- | --- |
| 1 | C1-C2-C3-C4 -52°; C1-C2-C8-Si9 -80°; C2-C8-Si9-C10 47° | 0.00 |
| 2 | C1-C2-C3-C4 33°; C1-C2-C8-Si9 -77°; C2-C8-Si9-C10 -74° | 0.70 |
| 3 | C1-C2-C3-C4 40°; C1-C2-C8-Si9 50°; C2-C8-Si9-C10 -76° | 1.73 |
| 4 | C1-C2-C3-C4 -53°; C1-C2-C8-Si9 -73°; C2-C8-Si9-C10 -85° | 3.24 |

C[C@@H]([C@H]1CCNC1)[C@@]1([Si](C)(C)C)CCSC1

| conformer | shape | relative energy (kJ/mol) |
| --- | --- | --- |
| 1 | C1-C2-C3-C4 -163°; C1-C2-C8-Si9 -79°; C2-C8-Si9-C10 45° | 0.00 |
| 2 | C1-C2-C3-C4 -83°; C1-C2-C8-Si9 -79°; C2-C8-Si9-C10 169° | 1.19 |
| 3 | C1-C2-C3-C4 -71°; C1-C2-C8-Si9 48°; C2-C8-Si9-C10 167° | 5.98 |
| 4 | C1-C2-C3-C4 -65°; C1-C2-C8-Si9 172°; C2-C8-Si9-C10 -149° | 6.70 |
| 5 | C1-C2-C3-C4 -66°; C1-C2-C8-Si9 61°; C2-C8-Si9-C10 -69° | 9.54 |

COC(=O)ON(Cc1cccc(S(N)(=O)=O)c1)c1ncsn1

| conformer | shape | relative energy (kJ/mol) |
| --- | --- | --- |
| 1 | C1-O2-C3-O4 -4°; O2-C3-O5-N6 -174°; C3-O5-N6-C7 132°; O5-N6-C7-C8 -67°; N6-C7-C8-C9 158° | 0.00 |
| 2 | C1-O2-C3-O4 -4°; O2-C3-O5-N6 -175°; C3-O5-N6-C7 128°; O5-N6-C7-C8 -64°; N6-C7-C8-C9 150° | 0.30 |
| 3 | C1-O2-C3-O4 0°; O2-C3-O5-N6 -179°; C3-O5-N6-C7 -127°; O5-N6-C7-C8 68°; N6-C7-C8-C9 42° | 4.12 |
| 4 | C1-O2-C3-O4 -1°; O2-C3-O5-N6 -178°; C3-O5-N6-C7 -130°; O5-N6-C7-C8 68°; N6-C7-C8-C9 40° | 4.16 |
| 5 | C1-O2-C3-O4 0°; O2-C3-O5-N6 -176°; C3-O5-N6-C7 -103°; O5-N6-C7-C8 155°; N6-C7-C8-C9 -52° | 8.76 |

C[Si](C)(C)CC1CCC1

| conformer | shape | relative energy (kJ/mol) |
| --- | --- | --- |
| 1 | C1-Si2-C5-C6 -64°; Si2-C5-C6-C7 71° | 0.00 |
| 2 | C1-Si2-C5-C6 60°; Si2-C5-C6-C7 -82° | 5.42 |
| 3 | C1-Si2-C5-C6 -167°; Si2-C5-C6-C7 70° | 9.86 |
| 4 | C1-Si2-C5-C6 63°; Si2-C5-C6-C7 -51° | 12.56 |